## Computed electron affinities of radicals (gas phase, 298.15 K, from a machine-learned potential, ±2 kJ/mol)

radical	anion	electron affinity (kJ/mol)
COC(=O)C([NH])C(=O)OC	COC(=O)C([NH-])C(=O)OC	148.2
COC(=O)[C](N)C(=O)OC	COC(=O)[C-](N)C(=O)OC	166.9
[CH2]C(=O)OCCCBr	[CH2-]C(=O)OCCCBr	192.5
[CH2]C(=O)Nc1cc(C(C)C)nc(C(C)C)n1	[CH2-]C(=O)Nc1cc(C(C)C)nc(C(C)C)n1	220.6
COC(=O)[CH]OC(=S)CC=O	COC(=O)[CH-]OC(=S)CC=O	231.0
[CH2]S(=O)(=O)c1cc(F)[nH]n1	[CH2-]S(=O)(=O)c1cc(F)[nH]n1	231.7
[O]N=Cc1nc(C=O)co1	O=Cc1coc(C=N[O-])n1	242.7
C[CH]C(=O)C=CCS(C)(=O)=O	C[CH-]C(=O)C=CCS(C)(=O)=O	244.3
[CH2]S(=O)(=O)CC(N=O)c1cccs1	[CH2-]S(=O)(=O)CC(N=O)c1cccs1	246.0
[CH2]S(=O)(=O)CC=CC(=O)CC	[CH2-]S(=O)(=O)CC=CC(=O)CC	249.4
C=CCc1cc(C([O])CN)sc1C(C)Cl	C=CCc1cc(C([O-])CN)sc1C(C)Cl	264.4
[O]c1nn[nH]c1C=NC1CCCC1NO	[O-]c1nn[nH]c1C=NC1CCCC1NO	269.9
CCC(=O)C=C[CH]S(C)(=O)=O	CCC(=O)C=C[CH-]S(C)(=O)=O	280.0
COC(=O)COC(=S)[CH]C=O	COC(=O)COC(=S)[CH-]C=O	306.6
CC(=O)[N]c1cc(C(C)C)nc(C(C)C)n1	CC(=O)[N-]c1cc(C(C)C)nc(C(C)C)n1	324.9
ONC1CCCC1N=CC1=C(O)N=N[N]1	ONC1CCCC1N=Cc1[n-]nnc1O	325.2
CS(=O)(=O)C1=N[N]C(F)=C1	CS(=O)(=O)c1cc(F)[n-]n1	388.0